**Conformers, computed (isolated molecules, atoms numbered as in the SMILES, hydrogens last, ±0.1 kcal/mol)**

**CC(=O)O[C@@H]1NC(=O)[C@H]1C**

conformer  shape                                energy above the lowest (kcal/mol)
1          C1-C2-O4-C5 -180°; C2-O4-C5-N6 -69°  0.00
2          C1-C2-O4-C5 178°; C2-O4-C5-N6 174°   1.21
3          C1-C2-O4-C5 -177°; C2-O4-C5-N6 58°   5.00

**O=C(O)[C@@H]1CN1c1cccs1**

conformer  shape                                                     energy above the lowest (kcal/mol)
1          O1-C2-O3-H12 0°; O1-C2-C4-C5 27°; C5-N6-C7-C8 -44°        0.00
2          O1-C2-O3-H12 -175°; O1-C2-C4-C5 -117°; C5-N6-C7-C8 -138°  0.02
3          O1-C2-O3-H12 -1°; O1-C2-C4-C5 -150°; C5-N6-C7-C8 112°     0.06
4          O1-C2-O3-H12 0°; O1-C2-C4-C5 25°; C5-N6-C7-C8 113°        0.14
5          O1-C2-O3-H12 -175°; O1-C2-C4-C5 -117°; C5-N6-C7-C8 38°    0.59